**Computed bond dissociation enthalpies (gas phase, 298.15 K, machine-learned potential, ±0.5 kcal/mol)**

**COc1ccc(CBCN)cc1**

{"bond": "C-H", "radicals_formed": "COc1[c]cc(CBCN)cc1 + hydrogen atom, [H]", "bond_dissociation_enthalpy_kcal_per_mol": 114.5}
{"bond": "C-H", "radicals_formed": "COc1c[c]c(CBCN)cc1 + hydrogen atom, [H]", "bond_dissociation_enthalpy_kcal_per_mol": 112.6}
{"bond": "B-H", "radicals_formed": "COc1ccc(C[B]CN)cc1 + hydrogen atom, [H]", "bond_dissociation_enthalpy_kcal_per_mol": 104.9}
{"bond": "C-O", "radicals_formed": "methoxy radical, C[O] + NCBCc1cc[c]cc1", "bond_dissociation_enthalpy_kcal_per_mol": 101.8}
{"bond": "N-H", "radicals_formed": "COc1ccc(CBC[NH])cc1 + hydrogen atom, [H]", "bond_dissociation_enthalpy_kcal_per_mol": 98.2}
{"bond": "C-H", "radicals_formed": "[CH2]Oc1ccc(CBCN)cc1 + hydrogen atom, [H]", "bond_dissociation_enthalpy_kcal_per_mol": 97.4}
{"bond": "C-C", "radicals_formed": "COc1cc[c]cc1 + [CH2]BCN", "bond_dissociation_enthalpy_kcal_per_mol": 97.0}
{"bond": "C-B", "radicals_formed": "[BH]Cc1ccc(OC)cc1 + [CH2]N", "bond_dissociation_enthalpy_kcal_per_mol": 94.7}
{"bond": "C-B", "radicals_formed": "[CH2]c1ccc(OC)cc1 + [BH]CN", "bond_dissociation_enthalpy_kcal_per_mol": 91.6}
{"bond": "C-H", "radicals_formed": "COc1ccc([CH]BCN)cc1 + hydrogen atom, [H]", "bond_dissociation_enthalpy_kcal_per_mol": 80.6}
{"bond": "C-N", "radicals_formed": "[CH2]BCc1ccc(OC)cc1 + amino radical, [NH2]", "bond_dissociation_enthalpy_kcal_per_mol": 76.9}
{"bond": "C-H", "radicals_formed": "COc1ccc(CB[CH]N)cc1 + hydrogen atom, [H]", "bond_dissociation_enthalpy_kcal_per_mol": 71.2}
{"bond": "C-O", "radicals_formed": "methyl radical, [CH3] + NCBCc1ccc([O])cc1", "bond_dissociation_enthalpy_kcal_per_mol": 62.9}

**COc1ccc(CBO)cc1**

{"bond": "B-O", "radicals_formed": "[BH]Cc1ccc(OC)cc1 + hydroxyl radical, [OH]", "bond_dissociation_enthalpy_kcal_per_mol": 152.7}
{"bond": "C-H", "radicals_formed": "COc1c[c]c(CBO)cc1 + hydrogen atom, [H]", "bond_dissociation_enthalpy_kcal_per_mol": 114.5}
{"bond": "C-H", "radicals_formed": "COc1[c]cc(CBO)cc1 + hydrogen atom, [H]", "bond_dissociation_enthalpy_kcal_per_mol": 112.5}
{"bond": "B-H", "radicals_formed": "COc1ccc(C[B]O)cc1 + hydrogen atom, [H]", "bond_dissociation_enthalpy_kcal_per_mol": 105.7}
{"bond": "O-H", "radicals_formed": "COc1ccc(CB[O])cc1 + hydrogen atom, [H]", "bond_dissociation_enthalpy_kcal_per_mol": 103.1}
{"bond": "C-O", "radicals_formed": "methoxy radical, C[O] + OBCc1cc[c]cc1", "bond_dissociation_enthalpy_kcal_per_mol": 101.7}
{"bond": "C-C", "radicals_formed": "COc1cc[c]cc1 + [CH2]BO", "bond_dissociation_enthalpy_kcal_per_mol": 99.1}
{"bond": "C-H", "radicals_formed": "[CH2]Oc1ccc(CBO)cc1 + hydrogen atom, [H]", "bond_dissociation_enthalpy_kcal_per_mol": 97.6}
{"bond": "C-B", "radicals_formed": "[CH2]c1ccc(OC)cc1 + [BH]O", "bond_dissociation_enthalpy_kcal_per_mol": 91.5}
{"bond": "C-H", "radicals_formed": "COc1ccc([CH]BO)cc1 + hydrogen atom, [H]", "bond_dissociation_enthalpy_kcal_per_mol": 84.0}
{"bond": "C-O", "radicals_formed": "methyl radical, [CH3] + [O]c1ccc(CBO)cc1", "bond_dissociation_enthalpy_kcal_per_mol": 64.7}

**CP(C)BCBr**

{"bond": "B-H", "radicals_formed": "CP(C)[B]CBr + hydrogen atom, [H]", "bond_dissociation_enthalpy_kcal_per_mol": 100.1}
{"bond": "C-B", "radicals_formed": "[BH]P(C)C + [CH2]Br", "bond_dissociation_enthalpy_kcal_per_mol": 99.4}
{"bond": "C-H", "radicals_formed": "[CH2]P(C)BCBr + hydrogen atom, [H]", "bond_dissociation_enthalpy_kcal_per_mol": 91.6}
{"bond": "C-H", "radicals_formed": "CP(C)B[CH]Br + hydrogen atom, [H]", "bond_dissociation_enthalpy_kcal_per_mol": 88.2}
{"bond": "B-P", "radicals_formed": "C[P]C + [BH]CBr", "bond_dissociation_enthalpy_kcal_per_mol": 86.9}
{"bond": "C-P", "radicals_formed": "methyl radical, [CH3] + C[P]BCBr", "bond_dissociation_enthalpy_kcal_per_mol": 74.7}
{"bond": "C-Br", "radicals_formed": "[CH2]BP(C)C + bromine atom, [Br]", "bond_dissociation_enthalpy_kcal_per_mol": 61.5}